Conformers, computed (isolated molecules, atoms numbered as in the SMILES, hydrogens last, machine-learned potential, ±0.4 kJ/mol)

**CS(=O)(=O)c1cnc(S(C)(=O)=O)cn1**

conformer	shape	ΔE (kJ/mol)
1	C1-S2-C5-C6 137°; N7-C8-S9-C10 51°	0.00
2	C1-S2-C5-C6 140°; N7-C8-S9-C10 -44°	1.31
3	C1-S2-C5-C6 134°; N7-C8-S9-C10 -11°	2.95

**CSc1cnc(C(C)(C)C)cn1**

conformer	shape	ΔE (kJ/mol)
1	C1-S2-C3-C4 -179°; N5-C6-C7-C8 -179°	0.00
2	C1-S2-C3-C4 180°; N5-C6-C7-C8 -127°	4.90

**CSc1cnc(C(N)=O)cn1**

conformer	shape	ΔE (kJ/mol)
1	C1-S2-C3-C4 -179°; N5-C6-C7-N8 0°; C6-C7-N8-H16 0°	0.00
2	C1-S2-C3-C4 178°; N5-C6-C7-N8 149°; C6-C7-N8-H16 -26°	33.21

**Cc1cnc(Cc2ccccc2)cn1**

conformer	shape	ΔE (kJ/mol)
1	N4-C5-C6-C7 85°; C5-C6-C7-C8 -66°	0.00
2	N4-C5-C6-C7 -84°; C5-C6-C7-C8 -103°	0.11
3	N4-C5-C6-C7 -98°; C5-C6-C7-C8 -116°	0.36
4	N4-C5-C6-C7 -81°; C5-C6-C7-C8 0°	4.72

**Cc1cnc(S(C)(=O)=O)cn1**

conformer	shape	ΔE (kJ/mol)
1	N4-C5-S6-C7 -50°	0.00
2	N4-C5-S6-C7 -50°	0.11

**FC(F)(F)c1cnc(S)cn1**

conformer	shape	ΔE (kJ/mol)
1	F1-C2-C5-C6 -120°; N7-C8-S9-H13 0°	0.00
2	F1-C2-C5-C6 -120°; N7-C8-S9-H13 -180°	2.87